**Bonds broken and formed, computed (isolated molecules, 298.15 K, bond dissociation enthalpies in kJ/mol, ±2 kJ/mol)**

NC(=O)C1CCN(C(=O)O)C1 + chloromethane (CCl) -> CNC(=O)C1CCN(C(=O)O)C1 + hydrogen chloride (Cl)
Broken: N-H in NC(=O)C1CCN(C(=O)O)C1 471.1, C-Cl in chloromethane (CCl) 349.7
Formed: N-C in CNC(=O)C1CCN(C(=O)O)C1 399.7, H-Cl in hydrogen chloride (Cl) 431.1
ΔH = 820.8 - 830.8 = -10.0 kJ/mol